**Calculated tautomeric equilibria (isolated molecules, 298.15 K, ±0.02 eV)**

tautomer A	tautomer B	ΔH (A to B) (eV)	ΔG (A to B) (eV)	B at equilibrium (%)
O=C(CC(F)(F)F)OCS	OC(=CC(F)(F)F)OCS	1.010	1.010	<1
O=C(CC(F)(F)F)OC[N+](=O)[O-]	O=C(CC(F)(F)F)OC=[N+]([O-])O	0.714	0.686	<1
O=C(CC(F)(F)F)OC[N+](=O)[O-]	[O-][N+](O)=COC(O)=CC(F)(F)F	1.609	1.621	<1
O=C(CC(F)(F)F)OC[N+](=O)[O-]	O=[N+]([O-])COC(O)=CC(F)(F)F	0.962	0.974	<1